Computed positions (Å), displacements from the relaxed shape (Å), forces (kJ/mol/Å, ±0.9) and work on the way back, half of force times distance (kJ/mol), a distorted molecule. Atoms in the order of the SMILES, hydrogens last

CC(C)/C=C/[C@@H]1C[C@@H]1c1cccs1

atom x y z dx dy dz Fx Fy Fz work
C1 2.162 -2.571 -0.135 0.004 0.030 -0.005 15.3 -108.9 47.9 1.7
C2 0.653 -2.490 0.012 0.011 0.000 -0.002 -49.9 -1.0 37.7 0.3
C3 0.044 -3.835 0.510 -0.007 -0.015 0.032 139.0 40.0 -127.6 2.8
C4 0.264 -1.384 0.968 -0.024 0.006 0.000 8.9 -25.5 -133.8 0.2
C5 -0.398 -0.273 0.647 -0.015 0.013 0.009 44.1 -64.6 -48.5 1.0
C6 -0.678 0.785 1.597 0.025 -0.017 0.018 -59.5 144.9 24.7 1.8
C7 -1.980 1.561 1.434 -0.002 -0.026 0.025 146.5 5.3 -127.1 1.8
C8 -0.653 2.257 1.103 0.014 0.009 0.000 -72.3 -129.7 -135.2 1.1
C9 -0.296 2.595 -0.336 0.018 0.034 -0.039 -102.5 -64.2 218.0 6.3
C10 -1.151 2.905 -1.345 -0.012 0.042 0.000 52.6 -2.1 -90.3 0.4
C11 -0.432 3.124 -2.558 0.006 0.026 0.003 47.6 -31.9 -39.3 0.3
C12 0.951 2.950 -2.407 0.038 -0.020 0.007 -287.0 40.6 9.0 5.8
S13 1.315 2.548 -0.822 -0.018 -0.008 -0.016 97.0 -11.0 51.2 1.2
H14 2.465 -3.381 -0.813 0.040 0.012 0.017 -20.9 17.4 4.5 0.3
H15 2.576 -2.846 0.843 -0.039 -0.007 0.011 18.3 24.2 -11.6 0.5
H16 2.613 -1.661 -0.488 0.027 0.004 -0.004 6.4 44.3 -1.9 -0.2
H17 0.246 -2.255 -0.965 0.029 -0.016 -0.004 -30.7 2.5 -22.1 0.4
H18 0.437 -4.078 1.480 -0.003 0.007 0.017 14.5 -12.4 48.6 -0.3
H19 -1.012 -3.744 0.560 0.023 0.021 0.010 -92.3 -8.0 5.7 1.1
H20 0.334 -4.640 -0.194 0.022 -0.017 0.017 -27.1 28.5 37.8 0.2
H21 0.624 -1.499 1.949 0.000 0.020 -0.046 33.6 -18.4 129.1 3.2
H22 -0.679 -0.142 -0.398 0.033 0.010 -0.010 -17.8 16.0 22.2 0.3
H23 -0.327 0.670 2.628 0.040 0.025 0.033 -9.1 -15.8 -45.6 1.1
H24 -2.597 1.292 0.583 0.005 -0.025 0.014 10.3 -4.0 10.2 -0.1
H25 -2.507 1.883 2.279 0.003 -0.015 -0.016 -52.2 33.7 102.7 1.2
H26 -0.291 2.953 1.799 0.016 -0.002 -0.040 30.5 70.5 88.7 1.6
H27 -2.223 2.921 -1.258 -0.011 0.000 -0.015 -7.7 9.6 8.9 0.0
H28 -0.932 3.306 -3.516 -0.018 -0.045 -0.021 41.1 11.5 42.4 1.1
H29 1.663 3.146 -3.132 -0.015 0.050 0.030 123.5 8.7 -106.0 2.3

Sum of the work: 37.3 kJ/mol. Energy above the relaxed shape: 37.1 kJ/mol